Heats of reaction (calculated, isolated molecules, 298.15 K, from a machine-learned potential, ±0.03 eV)

reaction: ΔH (eV)
Cc1ccc(CSCC(=O)O)cc1 + O[N+](=O)[O-] (nitric acid) = Cc1ccc(CSCC(=O)O)c([N+](=O)[O-])c1 + O (water): -1.239
Cc1ccc(CSCC(=O)O)cc1 + CN (methylamine) = CNC(=O)CSCc1ccc(C)cc1 + O (water): -0.405
Cc1ccc(CSCC(=O)O)cc1 + OO (hydrogen peroxide) = Cc1ccc(CS(=O)CC(=O)O)cc1 + O (water): -2.344
Cc1ccc(CSCC(=O)O)cc1 + C (methane) = CC(=O)O (acetic acid) + CSCc1ccc(C)cc1: 0.102
Cc1ccc(CSCC(=O)O)cc1 = CSCc1ccc(C)cc1 + O=C=O (carbon dioxide): -0.292
Cc1ccc(CSCC(=O)O)cc1 + CO (methanol) = COC(=O)CSCc1ccc(C)cc1 + O (water): -0.230
Cc1ccc(CSCC(=O)O)cc1 + ClCl (chlorine) = Cc1ccc(CSCC(=O)O)c(Cl)c1 + Cl (hydrogen chloride): -1.295
Cc1ccc(CSCC(=O)O)cc1 + ClCl (chlorine) = O=C(O)CSCc1ccc(CCl)cc1 + Cl (hydrogen chloride): -1.186
N#Cc1cnc(N)nc1 + ClCl (chlorine) = N#Cc1cnc(N)nc1Cl + Cl (hydrogen chloride): -1.278
N#Cc1cnc(N)nc1 + C (methane) = C#N (hydrogen cyanide) + Cc1cnc(N)nc1: 0.382
N#Cc1cnc(N)nc1 + O (water) = NC(=O)c1cnc(N)nc1: -0.781
N#Cc1cnc(N)nc1 + O[N+](=O)[O-] (nitric acid) = N#Cc1cnc(N)nc1[N+](=O)[O-] + O (water): -0.947